Computed geometry (gas phase, Å, at the energy minimum)

C[C@@](CBr)(c1cn[nH]c1)[C@@H](/C=N\O)C(F)(F)F, C9H11BrF3N3O

28
C[C@@](CBr)(c1cn[nH]c1)[C@@H](/C=N\O)C(F)(F)F
C -1.0226 -1.8265 0.3505
C -0.3947 -0.4331 0.4199
C -0.6811 0.1874 1.7954
Br -2.5689 0.2574 2.2662
C 1.1123 -0.5519 0.3364
C 2.0973 0.3397 0.8280
N 3.3297 -0.0929 0.5899
N 3.1490 -1.2569 -0.0517
C 1.8495 -1.5758 -0.2231
C -0.9611 0.5347 -0.6702
C -0.0963 1.7569 -0.8269
N -0.3027 2.9116 -0.3279
O -1.4792 2.9529 0.4303
C -1.1403 -0.0845 -2.0461
F -1.4224 0.8608 -2.9515
F -2.1473 -0.9614 -2.0804
F -0.0432 -0.7221 -2.4804
H -0.7351 -2.3513 -0.5569
H -0.6804 -2.4077 1.2067
H -2.1070 -1.7716 0.3818
H -0.3415 1.2164 1.8561
H -0.2103 -0.4085 2.5709
H 1.9630 1.2784 1.3386
H 3.9518 -1.7824 -0.3428
H 1.5544 -2.4774 -0.7282
H -1.9607 0.8437 -0.3623
H 0.8112 1.6882 -1.4119
H -1.5236 3.8762 0.6896

Rotational constants (GHz): 0.423, 0.303, 0.253

C=C[C@@H]1CN(C(=O)O)CCO1, C7H11NO3

22
C=C[C@@H]1CN(C(=O)O)CCO1
C 2.6866 1.7806 -1.0985
C 2.2068 0.5462 -0.9760
C 1.1045 0.1559 -0.0462
C -0.0812 -0.4113 -0.8218
N -1.1597 -0.7062 0.1040
C -1.9600 -1.7930 0.0288
O -2.9415 -1.9931 0.7117
O -1.5340 -2.6823 -0.9034
C -1.5367 0.3938 0.9721
C -0.2938 0.9197 1.6595
O 0.7004 1.2775 0.7143
H 2.2949 2.5890 -0.4998
H 3.4819 1.9970 -1.7963
H 2.6073 -0.2613 -1.5784
H 1.4628 -0.6270 0.6383
H 0.2060 -1.3165 -1.3462
H -0.4065 0.3371 -1.5513
H -2.1636 -3.4083 -0.8479
H -1.9912 1.1933 0.3793
H -2.2638 0.0295 1.6921
H 0.1019 0.1589 2.3412
H -0.5210 1.8206 2.2243

Rotational constants (GHz): 2.311, 0.700, 0.561

Fc1ccc(-c2nccc(S)n2)cc1, C10H7FN2S

21
Fc1ccc(-c2nccc(S)n2)cc1
F 1.7345 3.1126 3.2542
C 1.2867 2.2098 2.3683
C 1.8173 0.9321 2.3917
C 1.3491 0.0033 1.4733
C 0.3643 0.3535 0.5469
C -0.1282 -0.6446 -0.4270
N 0.4053 -1.8678 -0.3783
C -0.0572 -2.7492 -1.2673
C -1.0333 -2.4429 -2.1954
C -1.5226 -1.1370 -2.1564
S -2.7705 -0.6539 -3.2899
N -1.0781 -0.2399 -1.2843
C -0.1483 1.6522 0.5512
C 0.3112 2.5907 1.4645
H 2.5770 0.6811 3.1166
H 1.7395 -1.0028 1.4651
H 0.3751 -3.7408 -1.2274
H -1.3961 -3.1702 -2.9052
H -2.8451 0.5947 -2.8172
H -0.9083 1.9192 -0.1667
H -0.0723 3.5998 1.4833

Rotational constants (GHz): 1.625, 0.292, 0.247

CC(C)(C)C/C=C/c1cccc(C=O)c1, C14H18O

33
CC(C)(C)C/C=C/c1cccc(C=O)c1
C 3.7661 -1.9167 -0.8130
C 2.5829 -0.9527 -0.8181
C 1.8062 -1.1113 -2.1219
C 3.1001 0.4789 -0.6989
C 1.6794 -1.3055 0.3809
C 0.4976 -0.4093 0.5666
C -0.7687 -0.7972 0.3788
C -1.9652 0.0364 0.5506
C -3.2000 -0.4457 0.0949
C -4.3652 0.2990 0.2280
C -4.3178 1.5497 0.8299
C -3.0984 2.0414 1.2931
C -3.0552 3.3691 1.9419
O -2.0511 3.8867 2.3758
C -1.9339 1.2918 1.1577
H 4.4264 -1.7214 -1.6590
H 3.4257 -2.9510 -0.8818
H 4.3498 -1.8126 0.1030
H 1.4395 -2.1335 -2.2330
H 0.9486 -0.4393 -2.1550
H 2.4471 -0.8885 -2.9761
H 3.6184 0.6305 0.2496
H 2.2893 1.2042 -0.7649
H 3.8034 0.6941 -1.5043
H 1.3360 -2.3367 0.2647
H 2.2950 -1.2720 1.2854
H 0.7010 0.6126 0.8677
H -0.9542 -1.8186 0.0598
H -3.2396 -1.4204 -0.3745
H -5.3029 -0.0964 -0.1351
H -5.2158 2.1425 0.9472
H -4.0298 3.8848 2.0119
H -1.0150 1.7069 1.5483

Rotational constants (GHz): 1.137, 0.250, 0.218

C1CCC[C@@H](NC[C@@H]2CCCCc3n[nH]nc32)SCC1, C15H26N4S

46
C1CCC[C@@H](NC[C@@H]2CCCCc3n[nH]nc32)SCC1
C -3.7799 -2.6648 0.8144
C -2.5902 -3.2574 1.5807
C -2.0241 -2.3634 2.6962
C -0.7012 -1.6536 2.4017
C -0.6945 -0.5596 1.3400
N 0.5439 0.1744 1.4334
C 0.6215 1.3533 0.5861
C 2.0804 1.7418 0.3477
C 2.2072 3.1377 -0.2722
C 1.4891 3.3771 -1.6027
C 2.0901 2.6879 -2.8278
C 1.8881 1.1740 -2.8885
C 2.6588 0.4359 -1.8499
N 3.4048 -0.6314 -2.1356
N 3.8996 -0.9847 -0.9602
N 3.5537 -0.2342 0.0746
C 2.7576 0.6896 -0.4684
S -0.9371 -1.2622 -0.3590
C -2.6745 -0.8766 -0.7141
C -3.6817 -1.2062 0.3784
H -4.6627 -2.7430 1.4544
H -3.9839 -3.2873 -0.0610
H -2.9362 -4.1934 2.0233
H -1.7917 -3.5186 0.8897
H -1.8450 -2.9796 3.5784
H -2.7708 -1.6262 3.0054
H -0.3484 -1.1840 3.3224
H 0.0486 -2.3993 2.1192
H -1.5143 0.1435 1.5038
H 1.3271 -0.4435 1.2470
H 0.1018 2.1783 1.0824
H 0.1273 1.1776 -0.3781
H 2.5781 1.7601 1.3199
H 3.2688 3.3653 -0.3981
H 1.8193 3.8527 0.4569
H 0.4349 3.1005 -1.5155
H 1.5022 4.4535 -1.7859
H 1.6357 3.1229 -3.7199
H 3.1594 2.9098 -2.8802
H 2.1952 0.7946 -3.8625
H 0.8237 0.9457 -2.7773
H 4.5226 -1.7645 -0.8626
H -2.8963 -1.4504 -1.6153
H -2.7512 0.1806 -0.9722
H -4.6618 -0.8989 0.0026
H -3.4943 -0.5742 1.2482

Rotational constants (GHz): 0.557, 0.176, 0.168

C1CCC[C@@H](NC[C@H]2CCCCc3n[nH]nc32)SCC1, C15H26N4S

46
C1CCC[C@@H](NC[C@H]2CCCCc3n[nH]nc32)SCC1
C -2.3084 3.0861 -2.4261
C -2.6380 1.8725 -3.3102
C -1.4249 1.0946 -3.8385
C -0.2640 0.8480 -2.8808
C -0.4539 -0.1804 -1.7760
N 0.7745 -0.2370 -1.0009
C 0.9053 -1.4155 -0.1600
C 2.1230 -1.3153 0.7626
C 2.1533 -0.0077 1.5648
C 0.9121 0.3075 2.4014
C 0.7012 -0.5448 3.6532
C 0.2826 -1.9920 3.3930
C 1.3598 -2.8100 2.7670
N 1.7317 -3.9964 3.2495
N 2.7018 -4.3698 2.4297
N 3.0087 -3.5279 1.4552
C 2.1622 -2.5159 1.6478
S -1.8698 0.1351 -0.6761
C -1.5916 1.8697 -0.2232
C -2.5012 2.8730 -0.9242
H -2.9623 3.9126 -2.7088
H -1.2914 3.4370 -2.6233
H -3.3021 1.2055 -2.7647
H -3.1944 2.2141 -4.1848
H -1.7644 0.1409 -4.2501
H -1.0114 1.6561 -4.6800
H 0.5893 0.5041 -3.4751
H 0.0560 1.7851 -2.4217
H -0.7165 -1.1510 -2.2222
H 1.5647 -0.1769 -1.6336
H -0.0035 -1.4903 0.4384
H 0.9794 -2.3436 -0.7432
H 3.0258 -1.3504 0.1465
H 3.0329 -0.0253 2.2142
H 2.2931 0.8080 0.8558
H 0.0210 0.2554 1.7690
H 0.9947 1.3493 2.7195
H -0.0780 -0.0753 4.2568
H 1.6126 -0.5395 4.2572
H -0.6043 -1.9953 2.7526
H 0.0011 -2.4746 4.3283
H 3.1938 -5.2348 2.5546
H -0.5321 2.0800 -0.3772
H -1.7649 1.9225 0.8517
H -2.3649 3.8350 -0.4212
H -3.5387 2.5774 -0.7469

Rotational constants (GHz): 0.718, 0.153, 0.140